Computed geometry and vibrations of O=C(C[C@H]1C[C@@H](C#COC(=O)[C@@H]2CCCCN2)S1)Oc1nnc[nH]1, C15H18N4O4S (isolated molecules, Å, at the energy minimum)

42
C15H18N4O4S
H 4.61 0.53 -0.27
H -4.14 -0.86 1.58
H -4.74 -3.12 2.48
O 0.91 -2.58 0.43
H -4.04 -3.21 0.86
N -1.80 1.50 -0.03
N -2.15 -1.33 1.23
H 2.74 4.61 -2.29
C 3.85 2.77 -2.15
C 1.42 3.01 -2.77
H 3.02 3.81 -3.85
H -2.48 0.14 -1.50
N -0.75 2.41 -0.02
H -1.91 -0.35 1.22
O 0.48 -0.46 1.13
C -2.72 -3.89 2.42
H -3.25 -1.25 3.05
C 0.20 -1.83 1.03
H -2.58 -3.72 3.49
C -1.07 -2.13 1.78
N -0.79 1.38 -1.97
H -1.50 -3.87 0.64
C -1.41 -3.61 1.69
C 1.56 -0.03 0.53
H 2.91 3.00 -0.17
O 0.94 3.00 -1.50
H -0.56 1.19 -2.93
O 0.83 2.56 -3.72
H 4.67 2.92 -0.11
C -0.18 2.31 -1.19
H -0.59 -4.20 2.11
C 2.78 3.65 -2.81
H -0.87 -1.87 2.84
C 2.54 0.43 0.00
C 3.79 2.55 -0.63
C -1.80 0.91 -1.19
H -2.99 -4.94 2.30
C -3.82 -2.98 1.91
H 4.83 3.14 -2.48
S 3.69 0.97 -2.49
C 3.71 1.00 -0.64
C -3.38 -1.52 1.99

Harmonic vibrations (cm^-1): 8, 21, 32, 46, 53, 58, 65, 77, 95, 106, 130, 148, 153, 169, 214, 250, 279, 281, 311, 315, 350, 354, 387, 394, 408, 442, 450, 454, 470, 480, 550, 555, 584, 601, 653, 676, 684, 688, 706, 722, 781, 799, 824, 826, 835, 849, 864, 880, 887, 904, 926, 949, 951, 960, 966, 999, 1033, 1042, 1049, 1075, 1077, 1092, 1097, 1108, 1119, 1135, 1161, 1165, 1178, 1187, 1190, 1217, 1238, 1246, 1266, 1288, 1300, 1303, 1308, 1319, 1334, 1360, 1366, 1369, 1372, 1389, 1390, 1394, 1425, 1471, 1474, 1481, 1489, 1493, 1498, 1510, 1526, 1545, 1594, 1814, 1857, 2355, 2915, 2939, 3022, 3040, 3054, 3058, 3083, 3084, 3091, 3093, 3094, 3098, 3107, 3132, 3155, 3281, 3489, 3650
Zero-point energy: 871.5 kJ/mol
Entropy at 298.15 K (vibrations below 60 cm^-1 counted as 60): 659.7 J/(mol K)
Rotational constants (GHz): 0.467, 0.127, 0.110